Cube of single atoms of H, O and Si, SiH16O, calculated:

Start (Å):
H (1.43, 0.09, -0.05); H (2.85, -0.09, -0.07); H (3.02, 1.30, -0.01); H (2.92, 2.67, 0.12); H (1.82, 2.96, -0.05); H (0.54, 2.99, -0.03); H (0.04, 2.06, -0.00); H (-0.02, 0.01, 2.22); H (2.12, -0.04, 3.00); H (2.97, 0.31, 2.94); H (2.97, 1.91, 2.97); H (2.66, 3.01, 3.10); H (1.21, 2.99, 3.02); H (0.03, 2.83, 3.02); H (-0.05, 1.41, 3.08); Si (2.96, 0.03, 1.48); O (2.92, 3.12, 1.55); H (0.04, 3.04, 1.52)

Relaxed: SiHO, 7 H2 and H
Energy released: 21.5 eV, ±2%

Relaxed positions (Å):
H 1.53 -1.08 1.36
H 2.51 -0.38 -1.67
H 2.36 0.32 -1.46
H 3.43 2.93 -0.26
H 3.69 3.21 -0.90
H 0.58 2.16 -0.18
H 0.08 2.16 -0.73
H -0.70 1.47 3.07
H 1.77 -0.71 4.62
H 1.76 0.03 4.50
H 3.78 2.51 4.50
H 3.46 2.43 3.84
H 1.69 3.86 1.96
H 1.43 4.55 2.04
H -0.07 1.64 2.73
Si 2.67 -0.11 1.56
O 2.37 1.39 1.62
H -1.91 4.22 1.20

Heated to 2200 K, 1.5 ps at each temperature: 7 H2, SiO and 2 H

* * *

Ladder of single atoms of Br and K, K8Br8:

Start (Å):
K (-0.02, 3.17, -0.05); Br (-0.02, 6.13, -0.07); K (0.05, 9.20, 0.00); Br (-0.14, 12.43, 0.04); K (-0.11, 15.33, 0.02); Br (-0.02, 18.35, 0.06); K (6.39, -0.05, -0.01); Br (6.39, 3.12, -0.01); K (6.43, 6.20, 0.01); Br (6.50, 9.21, 0.01); K (6.58, 12.30, -0.05); Br (6.50, 15.35, 0.00); K (6.37, 18.44, -0.03); Br (3.22, 3.38, -0.02); K (3.21, 9.66, -0.00); Br (3.15, 15.75, -0.01)

Relaxed: K8Br8
Energy released: 7.9 eV, ±2%

Relaxed positions (Å):
K (2.25, 6.12, -0.04); Br (-0.37, 7.75, -0.06); K (-2.74, 9.62, 0.01); Br (-1.20, 12.19, 0.10); K (0.56, 14.82, 0.02); Br (2.26, 17.32, 0.07); K (6.95, 2.21, -0.00); Br (8.89, 4.46, 0.01); K (6.53, 6.37, 0.02); Br (4.25, 8.60, 0.01); K (5.80, 11.46, -0.05); Br (7.43, 13.98, 0.00); K (4.87, 15.71, -0.04); Br (4.45, 3.97, 0.00); K (1.46, 10.39, -0.00); Br (3.11, 12.99, -0.16)

* * *

Ladder of single atoms of H, Na and O, Na6H6O5:

Start (Å):
O -0.09 -0.03 -0.03
Na -0.00 1.73 0.09
H 0.09 3.34 -0.07
O 0.07 5.11 -0.01
O -0.01 6.81 0.02
O 0.05 8.49 -0.05
Na 0.05 10.40 -0.00
H 3.58 -0.02 -0.03
Na 3.49 1.73 0.05
O 3.61 3.44 -0.15
H 3.60 5.05 0.04
H 3.68 6.88 -0.06
Na 3.64 8.46 0.04
Na 3.57 10.23 0.02
H 1.80 1.89 -0.18
Na 1.83 5.44 0.01
H 1.76 8.78 -0.02

Relaxed: Na6H6O5
Energy released: 2829 kJ/mol, ±2%

Relaxed positions (Å):
O (2.64, 1.52, -0.23); Na (0.77, 2.73, -0.96); H (1.85, 4.40, -2.86); O (2.25, 3.92, -2.14); O (-1.21, 8.04, 0.35); O (-0.83, 7.93, 1.65); Na (-1.05, 10.16, 1.16); H (3.33, 2.20, 0.12); Na (3.94, 2.62, -1.95); O (4.32, 3.33, 0.08); H (4.99, 3.30, 0.75); H (1.86, 6.60, 0.60); Na (-0.28, 5.93, 0.60); Na (1.56, 8.59, 1.19); H (2.63, 0.78, 0.37); Na (2.98, 5.08, -0.33); H (0.94, 10.60, 1.26)

Heated to 2200 K, 1.5 ps at each temperature: Na6H4O4 and H2O

* * *

Ladder of single atoms of Mg and O, Mg8O9:

Start (Å):
O (-0.01, -0.02, -0.13); Mg (-0.02, 1.79, 0.07); O (-0.06, 3.57, -0.05); Mg (0.08, 5.23, -0.04); O (-0.12, 6.97, -0.02); Mg (0.03, 8.86, -0.05); O (0.04, 10.43, -0.04); Mg (3.68, -0.00, 0.00); O (3.68, 1.81, 0.00); Mg (3.60, 3.42, -0.05); O (3.61, 5.31, -0.11); Mg (3.68, 7.03, 0.06); O (3.81, 8.77, 0.04); Mg (3.65, 10.58, -0.07); O (1.83, 2.03, -0.05); Mg (1.74, 5.54, 0.05); O (1.83, 8.92, 0.03)

Relaxed: Mg8O9
Energy released: 2370 kJ/mol, ±2%

Relaxed positions (Å):
O (0.74, 1.32, 1.31); Mg (-0.04, 2.64, 0.07); O (-1.53, 3.33, -0.72); Mg (-1.32, 5.06, -1.05); O (-0.06, 6.33, -0.71); Mg (0.54, 7.91, 0.07); O (1.18, 9.56, 0.80); Mg (2.56, 1.88, 0.89); O (4.17, 1.99, 0.06); Mg (3.70, 3.58, -0.73); O (3.54, 5.39, -1.08); Mg (4.11, 7.05, -0.45); O (4.68, 8.75, 0.00); Mg (3.08, 9.10, 0.80); O (1.69, 3.54, 0.12); Mg (1.76, 5.50, -0.25); O (2.27, 7.30, 0.54)

* * *

Ladder of single atoms of S and Zn, Zn7S10:

Start (Å):
S (-0.07, -0.04, -0.01); Zn (-0.14, 2.14, -0.13); S (-0.02, 4.49, -0.08); S (0.08, 6.79, 0.03); Zn (-0.06, 8.91, -0.07); S (0.17, 11.33, -0.00); S (0.07, 13.55, 0.06); S (4.80, 0.05, -0.06); Zn (4.78, 2.29, -0.06); S (4.79, 4.51, -0.07); Zn (4.79, 6.79, 0.10); Zn (4.62, 9.00, 0.00); S (4.70, 11.37, -0.02); S (4.55, 13.60, 0.00); S (2.45, 2.51, 0.02); Zn (2.26, 7.03, -0.01); Zn (2.30, 11.40, -0.12)

Relaxed: Zn7S10
Energy released: 354 kcal/mol, ±2%

Relaxed positions (Å):
S 0.24 7.61 2.85
Zn 0.50 6.04 1.33
S 1.33 3.86 0.98
S -0.31 6.12 -1.01
Zn 0.83 7.98 -1.12
S 1.80 9.96 -1.92
S 0.46 10.15 -0.26
S 6.30 5.46 -0.62
Zn 4.44 4.26 -0.03
S 3.51 4.74 -2.16
Zn 4.49 6.71 -1.37
Zn 3.76 9.22 -0.99
S 3.66 8.96 1.32
S 2.96 7.19 0.39
S 3.28 3.58 1.71
Zn 1.52 4.80 -1.14
Zn 1.30 9.07 1.64

* * *

Wheel of single atoms of Be and O, Be22O5:

Start (Å):
Be (4.81, 0.03, 0.01); Be (4.29, 1.56, 0.04); Be (3.59, 2.95, -0.00); Be (2.33, 4.08, -0.05); Be (0.74, 4.48, 0.07); Be (-0.73, 4.50, -0.09); Be (-2.27, 4.07, 0.12); Be (-3.55, 2.99, -0.01); Be (-4.36, 1.45, 0.02); Be (-4.77, 0.07, 0.01); Be (-4.32, -1.55, 0.02); Be (-3.52, -2.98, -0.08); Be (-2.38, -4.05, 0.04); Be (-0.74, -4.61, -0.03); Be (0.74, -4.57, 0.06); Be (2.31, -4.19, -0.05); Be (3.53, -2.89, -0.02); Be (4.37, -1.82, -0.06); O (-3.13, 0.02, -0.02); O (-1.55, 0.06, -0.06); O (0.10, -0.04, -0.00); O (1.61, -0.04, -0.02); O (3.02, 0.01, 0.00); Be (-0.02, -3.28, 0.02); Be (-0.09, -1.64, 0.00); Be (-0.18, 1.58, -0.04); Be (-0.05, 3.09, -0.03)

Relaxed: Be22O5
Energy released: 1266 kcal/mol, ±2%

Heated to 2200 K, 1.5 ps at each temperature: Be20O4 and Be2O